# Bonds broken and formed (calculated, gas phase, 298.15 K, bond dissociation enthalpies in kJ/mol, machine-learned potential, ±2 kJ/mol)

CN(C=O)CC(F)(F)F + hydrogen peroxide (OO) → CN(CC(F)(F)F)C(=O)O + water (O): ΔH -343.9 kJ/mol
  broken: C-H in CN(C=O)CC(F)(F)F 397.7, O-O in hydrogen peroxide (OO) 209.5
  formed: C-O in CN(CC(F)(F)F)C(=O)O 454.7, H-O in water (O) 496.4